Calculated conformers (gas phase, atoms numbered as in the SMILES, hydrogens last, ±0.4 kJ/mol)

C=C/C=C\N(C)CCF:

conformer,shape,relative energy (kJ/mol)
1,C1-C2-C3-C4 178°; C3-C4-N5-C6 1°; C4-N5-C7-C8 -77°; N5-C7-C8-F9 -67°,0.0
2,C1-C2-C3-C4 173°; C3-C4-N5-C6 175°; C4-N5-C7-C8 131°; N5-C7-C8-F9 67°,3.0
3,C1-C2-C3-C4 -179°; C3-C4-N5-C6 -1°; C4-N5-C7-C8 80°; N5-C7-C8-F9 179°,3.7
4,C1-C2-C3-C4 -177°; C3-C4-N5-C6 -2°; C4-N5-C7-C8 86°; N5-C7-C8-F9 -65°,3.8
5,C1-C2-C3-C4 -177°; C3-C4-N5-C6 -163°; C4-N5-C7-C8 -75°; N5-C7-C8-F9 178°,5.9

CS(=O)(=O)CC(=O)OCN:

conformer,shape,relative energy (kJ/mol)
1,C1-S2-C5-C6 70°; S2-C5-C6-O7 -73°; C5-C6-O8-C9 -176°; C6-O8-C9-N10 175°; O8-C9-N10-H18 -62°,0.0
2,C1-S2-C5-C6 82°; S2-C5-C6-O7 117°; C5-C6-O8-C9 176°; C6-O8-C9-N10 -175°; O8-C9-N10-H18 -62°,7.7
3,C1-S2-C5-C6 -157°; S2-C5-C6-O7 119°; C5-C6-O8-C9 175°; C6-O8-C9-N10 -173°; O8-C9-N10-H18 -61°,13.3

19
CS(=O)(=O)CC(=O)OCN conformer 1, 0.0 kJ/mol
C -1.9806 -1.5919 1.4549
S -2.0218 -0.7848 -0.1109
O -3.3817 -0.4673 -0.4259
O -1.2196 -1.5350 -1.0306
C -1.1868 0.7710 0.1770
C 0.2870 0.5506 0.4045
O 0.7377 0.0764 1.4201
O 1.0078 0.9172 -0.6474
C 2.4468 0.6360 -0.5386
N 3.1074 0.9568 -1.7415
H -2.4195 -2.5719 1.2835
H -2.5806 -1.0237 2.1598
H -0.9496 -1.6746 1.7852
H -1.6448 1.2427 1.0430
H -1.3810 1.3504 -0.7223
H 2.5476 -0.4196 -0.3070
H 2.8287 1.2293 0.2867
H 2.7753 0.4033 -2.5165
H 3.0276 1.9350 -1.9739

19
CS(=O)(=O)CC(=O)OCN conformer 2, 7.7 kJ/mol
C -1.5315 -0.5973 -1.5734
S -0.1612 -1.6806 -1.3257
O -0.3486 -2.3734 -0.0869
O 0.0519 -2.4060 -2.5415
C 1.2470 -0.5916 -1.1366
C 1.3914 -0.0382 0.2594
O 2.3372 -0.2561 0.9681
O 0.3476 0.7254 0.6005
C 0.3885 1.2294 1.9811
N -0.7991 1.9199 2.2974
H -1.3857 -0.0497 -2.5001
H -1.6163 0.0678 -0.7204
H -2.4004 -1.2468 -1.6509
H 2.1088 -1.2127 -1.3665
H 1.1564 0.2027 -1.8758
H 0.5243 0.3698 2.6297
H 1.2511 1.8842 2.0575
H -0.9483 2.7281 1.7136
H -1.6128 1.3251 2.2703

19
CS(=O)(=O)CC(=O)OCN conformer 3, 13.3 kJ/mol
C -2.4903 2.1569 -0.0601
S -1.5278 0.6781 0.0146
O -1.7879 0.0474 1.2720
O -1.7125 -0.0406 -1.2106
C 0.1491 1.3154 0.0134
C 1.1106 0.2572 -0.4818
O 1.7947 0.3900 -1.4626
O 1.0908 -0.8130 0.3047
C 1.9087 -1.9415 -0.1577
N 1.7002 -3.0689 0.6634
H -2.2982 2.6678 -0.9988
H -3.5260 1.8287 -0.0107
H -2.2551 2.7820 0.7970
H 0.1927 2.1616 -0.6663
H 0.3835 1.6152 1.0327
H 2.9464 -1.6228 -0.1274
H 1.6190 -2.1458 -1.1839
H 1.9633 -2.8932 1.6213
H 0.7388 -3.3745 0.6410

N[C@@H](Cc1ccncc1)OC(F)(F)F:

conformer,shape,relative energy (kJ/mol)
1,H15-N1-C2-C3 179°; N1-C2-C3-C4 -173°; C2-C3-C4-C5 83°; N1-C2-O10-C11 94°; C2-O10-C11-F12 -174°,0.0
2,H15-N1-C2-C3 176°; N1-C2-C3-C4 -68°; C2-C3-C4-C5 100°; N1-C2-O10-C11 94°; C2-O10-C11-F12 65°,2.9
3,H15-N1-C2-C3 174°; N1-C2-C3-C4 -69°; C2-C3-C4-C5 93°; N1-C2-O10-C11 -78°; C2-O10-C11-F12 -79°,13.1
4,H15-N1-C2-C3 166°; N1-C2-C3-C4 -177°; C2-C3-C4-C5 88°; N1-C2-O10-C11 96°; C2-O10-C11-F12 67°,15.6
5,H15-N1-C2-C3 -59°; N1-C2-C3-C4 -167°; C2-C3-C4-C5 60°; N1-C2-O10-C11 -72°; C2-O10-C11-F12 42°,16.5